## Bond dissociation enthalpies, calculated (isolated molecules, 298.15 K, ±0.5 kcal/mol)

### COCN1CC1C1CO1

bond: radicals formed | bond dissociation enthalpy (kcal/mol)
C-N: [CH2]OC + C1[N]C1C1CO1 | 79.9
C-O: methyl radical, [CH3] + [O]CN1CC1C1CO1 | 81.9
C-O: methoxy radical, C[O] + [CH2]N1CC1C1CO1 | 84.7
C-H: CO[CH]N1CC1C1CO1 + hydrogen atom, [H] | 94.7
C-H: [CH2]OCN1CC1C1CO1 + hydrogen atom, [H] | 96.8
C-C: COCN1[CH]C1 + [CH]1CO1 | 102.1
C-H: COCN1CC1[C]1CO1 + hydrogen atom, [H] | 102.5
C-H: COCN1CC1C1[CH]O1 + hydrogen atom, [H] | 103.8
C-H: COCN1[CH]C1C1CO1 + hydrogen atom, [H] | 104.7
C-H: COCN1C[C]1C1CO1 + hydrogen atom, [H] | 105.1

### ClC1CCOC1

C-Cl: chlorine atom, [Cl] + [CH]1CCOC1 | 83.0
C-H: ClC1[CH]OCC1 + hydrogen atom, [H] | 90.2
C-H: ClC1C[CH]OC1 + hydrogen atom, [H] | 94.1
C-H: Cl[C]1CCOC1 + hydrogen atom, [H] | 96.7
C-H: ClC1[CH]COC1 + hydrogen atom, [H] | 98.6

### C#CCC(=O)N(C)CO

C-C: C#C[CH2] + CN([C]=O)CO | 74.4
C-H: C#C[CH]C(=O)N(C)CO + hydrogen atom, [H] | 87.6
C-N: C#CCC(=O)[N]CO + methyl radical, [CH3] | 90.5
C-N: C#CCC(=O)[N]C + [CH2]O | 91.9
C-O: C#CCC(=O)N([CH2])C + hydroxyl radical, [OH] | 92.7
C-N: C#CC[C]=O + C[N]CO | 93.3
C-H: C#CCC(=O)N([CH2])CO + hydrogen atom, [H] | 93.3
C-H: C#CCC(=O)N(C)[CH]O + hydrogen atom, [H] | 95.3
O-H: C#CCC(=O)N(C)C[O] + hydrogen atom, [H] | 107.2
C-C: [C]#C + [CH2]C(=O)N(C)CO | 120.2
C-H: [C]#CCC(=O)N(C)CO + hydrogen atom, [H] | 133.7

### CC(=O)C(=O)CS(C)=O

C-S: [CH2]C(=O)C(C)=O + C[S]=O | 46.2
C-S: CC(=O)C(=O)C[S]=O + methyl radical, [CH3] | 56.0
C-C: acetyl radical, C[C]=O + CS(=O)C[C]=O | 75.0
C-C: CC(=O)[C]=O + [CH2]S(C)=O | 83.1
C-C: methyl radical, [CH3] + CS(=O)CC(=O)[C]=O | 84.8
C-H: CC(=O)C(=O)[CH]S(C)=O + hydrogen atom, [H] | 93.2
C-H: [CH2]C(=O)C(=O)CS(C)=O + hydrogen atom, [H] | 96.1
C-H: [CH2]S(=O)CC(=O)C(C)=O + hydrogen atom, [H] | 102.1